**Bonds broken and formed (computed, gas phase, 298.15 K, bond dissociation enthalpies in kJ/mol, ±2 kJ/mol)**

CSC(C)CC(=O)O + S -> CC(S)CC(=O)O + CS
Broken: C-S in CSC(C)CC(=O)O 300, S-H in S 380
Formed: C-S in CC(S)CC(=O)O 311, S-H in CS 360
ΔH = 680 - 671 = 9 kJ/mol